## Tautomeric equilibria, computed (gas phase, 298.15 K, from a machine-learned potential, ±0.02 eV)

{"tautomer_a": "CC(=O)OC1CCC(=O)C(Br)C1", "tautomer_b": "C=C(O)OC1CCC(=O)C(Br)C1", "delta_h_a_to_b_ev": 1.219, "delta_g_a_to_b_ev": 1.244}
{"tautomer_a": "CC(=O)OC1CCC(=O)C(Br)C1", "tautomer_b": "CC(=O)OC1CCC(O)=C(Br)C1", "delta_h_a_to_b_ev": 0.232, "delta_g_a_to_b_ev": 0.241}
{"tautomer_a": "CC(=O)OC1CCC(=O)C(Br)C1", "tautomer_b": "CC(=O)OC1CC=C(O)C(Br)C1", "delta_h_a_to_b_ev": 0.339, "delta_g_a_to_b_ev": 0.340}
{"tautomer_a": "CC(=O)OC1CCC(=O)C(Br)C1", "tautomer_b": "C=C(O)OC1CC=C(O)C(Br)C1", "delta_h_a_to_b_ev": 1.461, "delta_g_a_to_b_ev": 1.487}
{"tautomer_a": "CC(=O)C1CC1C=COC(F)(F)F", "tautomer_b": "CC(O)=C1CC1C=COC(F)(F)F", "delta_h_a_to_b_ev": 0.980, "delta_g_a_to_b_ev": 0.976}
{"tautomer_a": "CC(=O)C1CC1C=COC(F)(F)F", "tautomer_b": "C=C(O)C1CC1C=COC(F)(F)F", "delta_h_a_to_b_ev": 0.677, "delta_g_a_to_b_ev": 0.689}
{"tautomer_a": "COC1Nc2nnncc2C1Cl", "tautomer_b": "COC1N=C2N=NNC=C2C1Cl", "delta_h_a_to_b_ev": 0.496, "delta_g_a_to_b_ev": 0.495}
{"tautomer_a": "COC1Nc2nnncc2C1Cl", "tautomer_b": "COC1N=C2N=NN=CC2C1Cl", "delta_h_a_to_b_ev": 1.186, "delta_g_a_to_b_ev": 1.185}
{"tautomer_a": "COC1Nc2nnncc2C1Cl", "tautomer_b": "COC1N=C2NN=NC=C2C1Cl", "delta_h_a_to_b_ev": 0.260, "delta_g_a_to_b_ev": 0.263}
{"tautomer_a": "CC(O)=CC(=O)Cc1ccc(C)cc1", "tautomer_b": "C=C(O)C=C(O)Cc1ccc(C)cc1", "delta_h_a_to_b_ev": 0.797, "delta_g_a_to_b_ev": 0.792}
{"tautomer_a": "CC(O)=CC(=O)Cc1ccc(C)cc1", "tautomer_b": "CC(=O)CC(O)=Cc1ccc(C)cc1", "delta_h_a_to_b_ev": 0.403, "delta_g_a_to_b_ev": 0.387}
{"tautomer_a": "CC(O)=CC(=O)Cc1ccc(C)cc1", "tautomer_b": "CC(O)=CC(O)=Cc1ccc(C)cc1", "delta_h_a_to_b_ev": 0.594, "delta_g_a_to_b_ev": 0.591}
{"tautomer_a": "CC(O)=CC(=O)Cc1ccc(C)cc1", "tautomer_b": "C=C(O)CC(=O)Cc1ccc(C)cc1", "delta_h_a_to_b_ev": 0.588, "delta_g_a_to_b_ev": 0.587}
{"tautomer_a": "NC(=O)N1CCOC(Cl)C1", "tautomer_b": "N=C(O)N1CCOC(Cl)C1", "delta_h_a_to_b_ev": 0.706, "delta_g_a_to_b_ev": 0.698}
{"tautomer_a": "NC(=S)CCCO", "tautomer_b": "NC(S)=CCCO", "delta_h_a_to_b_ev": 0.653, "delta_g_a_to_b_ev": 0.611}
{"tautomer_a": "NC(=S)CCCO", "tautomer_b": "N=C(S)CCCO", "delta_h_a_to_b_ev": 0.374, "delta_g_a_to_b_ev": 0.366}